# Acidities, computed (gas phase, 298.15 K, ±0.5 kcal/mol)

## CS(=O)(=O)c1cnc(C#N)nc1

| ion formed | atom | deprotonation enthalpy (kcal/mol) |
| --- | --- | --- |
| [CH2-]S(=O)(=O)c1cnc(C#N)nc1 | C | 343.4 |

## CS(=O)(=O)c1cnc(C=O)nc1

| ion formed | atom | deprotonation enthalpy (kcal/mol) |
| --- | --- | --- |
| [CH2-]S(=O)(=O)c1cnc(C=O)nc1 | C | 346.9 |

## CS(=O)(=O)c1cnc(CN)nc1

| ion formed | atom | deprotonation enthalpy (kcal/mol) |
| --- | --- | --- |
| [CH2-]S(=O)(=O)c1cnc(CN)nc1 | C | 353.3 |